Reaction energies (computed, gas phase, 298.15 K, machine-learned potential, ±0.5 kcal/mol)

reaction	type	ΔH (kcal/mol)	Gibbs energy of reaction (kcal/mol)	log10 K
OCCC=CBr + [H][H] -> OCCCCBr	hydrogenation of the C=C bond	-30.4	-21.3	15.6
OCCC=CBr + Cl -> OCCC=CCl + Br	exchange of bromine for chlorine	1.2	1.2	-0.9